# Computed torsional energies (isolated molecules, the rest relaxed at each angle, atoms numbered as in the SMILES, hydrogens last, machine-learned potential, ±0.4 kJ/mol)

## O=C1CC[C@@H](O)N1

C4-C5-O6-H13 angle (degrees): energy (kJ/mol)
-165: 2
-150: 4
-135: 5
-120: 5
-105: 5
-90: 3
-75: 3
-60: 4
-45: 6
-30: 7
-15: 8
0: 8
15: 6
30: 3
45: 1
60: 0
75: 1
90: 2
105: 4
120: 5
135: 4
150: 3
165: 1
180: 1

## CP(C)CCBr

P2-C4-C5-Br6 angle (degrees): energy (kJ/mol)
-165: 1
-150: 6
-135: 11
-120: 13
-105: 11
-90: 7
-75: 4
-60: 4
-45: 8
-30: 13
-15: 19
0: 22
15: 19
30: 13
45: 8
60: 4
75: 4
90: 7
105: 11
120: 13
135: 11
150: 6
165: 1
180: 0

## FC(F)[C@@H]1COCO1

F1-C2-C4-C5 angle (degrees): energy (kJ/mol)
-165: 10
-150: 16
-135: 23
-120: 26
-105: 22
-90: 14
-75: 6
-60: 3
-45: 5
-30: 10
-15: 15
0: 15
15: 12
30: 6
45: 0
60: 0
75: 6
90: 15
105: 25
120: 29
135: 26
150: 17
165: 10
180: 7

## COC(=O)[SiH2]C

O2-C3-Si5-C6 angle (degrees): energy (kJ/mol)
-165: 0
-150: 1
-135: 1
-120: 2
-105: 3
-90: 3
-75: 3
-60: 3
-45: 2
-30: 2
-15: 2
0: 2
15: 2
30: 2
45: 2
60: 3
75: 3
90: 3
105: 3
120: 2
135: 1
150: 1
165: 0
180: 0

## O=C1C=C(OC(F)(F)F)C(=O)O1

C3-C4-O5-C6 angle (degrees): energy (kJ/mol)
-165: 12
-150: 12
-135: 13
-120: 17
-105: 14
-90: 13
-75: 13
-60: 11
-45: 8
-30: 4
-15: 1
0: 0
15: 1
30: 4
45: 8
60: 11
75: 13
90: 13
105: 14
120: 17
135: 13
150: 12
165: 12
180: 12